**Reaction energies (calculated, gas phase, 298.15 K, ±0.7 kcal/mol)**

reaction	type	heat of reaction (kcal/mol)	Gibbs energy of reaction (kcal/mol)
NCc1ccnc(C(N)=O)n1 + chlorine (ClCl) ⇌ NCc1nc(C(N)=O)ncc1Cl + hydrogen chloride (Cl)	chlorination of the aromatic ring	-27.8	-27.5
NCc1ccnc(C(N)=O)n1 + chlorine (ClCl) ⇌ NCc1cc(Cl)nc(C(N)=O)n1 + hydrogen chloride (Cl)	chlorination of the aromatic ring	-30.7	-30.2
NCc1ccnc(C(N)=O)n1 + nitric acid (O[N+](=O)[O-]) ⇌ NCc1nc(C(N)=O)ncc1[N+](=O)[O-] + water (O)	nitration of the aromatic ring with nitric acid	-23.7	-22.1
COC(=O)c1cccc(C(=O)OCBr)c1 + chlorine (ClCl) ⇌ COC(=O)c1cccc(C(=O)OC(Cl)Br)c1 + hydrogen chloride (Cl)	chlorination of a saturated carbon	-24.9	-24.2
COC(=O)c1cccc(C(=O)OCBr)c1 + nitric acid (O[N+](=O)[O-]) ⇌ COC(=O)c1cc(C(=O)OCBr)cc([N+](=O)[O-])c1 + water (O)	nitration of the aromatic ring with nitric acid	-27.8	-26.2
COC(=O)c1cccc(C(=O)OCBr)c1 + methane (C) ⇌ COC(=O)c1cccc(C)c1 + O=COCBr	exchange of groups with methane	11.9	8.2
COC(=O)c1cccc(C(=O)OCBr)c1 + chlorine (ClCl) ⇌ COC(=O)c1cc(Cl)cc(C(=O)OCBr)c1 + hydrogen chloride (Cl)	chlorination of the aromatic ring	-28.0	-27.4
CC(C)C1CC(N)CO1 + methane (C) ⇌ ethane (CC) + CCC1CC(N)CO1	exchange of groups with methane	4.1	3.3
CC(C)C1CC(N)CO1 + methane (C) ⇌ CC1CC(N)CO1 + propane (CCC)	exchange of groups with methane	4.3	2.6
CC(C)C1CC(N)CO1 + chlorine (ClCl) ⇌ CC(CCl)C1CC(N)CO1 + hydrogen chloride (Cl)	chlorination of a saturated carbon	-29.0	-28.2
CC(C)C1CC(N)CO1 + chlorine (ClCl) ⇌ CC(C)C1OCC(N)C1Cl + hydrogen chloride (Cl)	chlorination of a saturated carbon	-30.9	-29.7
CC(=O)c1[nH]ccc1C + hydrogen cyanide (C#N) ⇌ Cc1cc[nH]c1C(C)(O)C#N	addition of hydrogen cyanide to the carbonyl group	-3.0	8.3
CC(=O)c1[nH]ccc1C + nitric acid (O[N+](=O)[O-]) ⇌ CC(=O)c1[nH]c([N+](=O)[O-])cc1C + water (O)	nitration of the aromatic ring with nitric acid	-28.6	-27.2
CC(=O)c1[nH]ccc1C + nitric acid (O[N+](=O)[O-]) ⇌ CC(=O)c1[nH]cc([N+](=O)[O-])c1C + water (O)	nitration of the aromatic ring with nitric acid	-29.5	-27.8
CC(C)COCOCS(C)(=O)=O + chlorine (ClCl) ⇌ CC(C)C(Cl)OCOCS(C)(=O)=O + hydrogen chloride (Cl)	chlorination of a saturated carbon	-33.9	-32.8
CC(C)COCOCS(C)(=O)=O + methane (C) ⇌ propane (CCC) + CCOCOCS(C)(=O)=O	exchange of groups with methane	4.6	2.5
CC(C)COCOCS(C)(=O)=O + chlorine (ClCl) ⇌ CC(C)COCOCS(=O)(=O)CCl + hydrogen chloride (Cl)	chlorination of a saturated carbon	-21.2	-20.1
CC(C)COCOCS(C)(=O)=O + methane (C) ⇌ isobutane (CC(C)C) + COCOCS(C)(=O)=O	exchange of groups with methane	5.3	3.0
N#Cc1ccncn1 + nitric acid (O[N+](=O)[O-]) ⇌ N#Cc1ncncc1[N+](=O)[O-] + water (O)	nitration of the aromatic ring with nitric acid	-19.5	-18.2
N#Cc1ccncn1 + water (O) ⇌ NC(=O)c1ccncn1	addition of water to the C≡N bond	-25.8	-14.4
N#Cc1ccncn1 + chlorine (ClCl) ⇌ N#Cc1cc(Cl)ncn1 + hydrogen chloride (Cl)	chlorination of the aromatic ring	-29.5	-29.1
COc1ccc2c([N+](=O)[O-])c[nH]c2c1 + nitric acid (O[N+](=O)[O-]) ⇌ COc1cc([N+](=O)[O-])c2c([N+](=O)[O-])c[nH]c2c1 + water (O)	nitration of the aromatic ring with nitric acid	-21.8	-20.3
COc1ccc2c([N+](=O)[O-])c[nH]c2c1 + chlorine (ClCl) ⇌ COc1cc(Cl)c2c([N+](=O)[O-])c[nH]c2c1 + hydrogen chloride (Cl)	chlorination of the aromatic ring	-22.6	-22.2
COc1ccc2c([N+](=O)[O-])c[nH]c2c1 + chlorine (ClCl) ⇌ O=[N+]([O-])c1c[nH]c2cc(OCCl)ccc12 + hydrogen chloride (Cl)	chlorination of a saturated carbon	-30.1	-29.3
COc1ccc2c([N+](=O)[O-])c[nH]c2c1 + nitric acid (O[N+](=O)[O-]) ⇌ COc1cc2[nH]cc([N+](=O)[O-])c2cc1[N+](=O)[O-] + water (O)	nitration of the aromatic ring with nitric acid	-23.6	-22.3
NC(=O)c1cc2ccc(O)cc2o1 + methane (C) ⇌ Cc1cc2ccc(O)cc2o1 + formamide (NC=O)	exchange of groups with methane	7.3	5.1
NC(=O)c1cc2ccc(O)cc2o1 + water (O) ⇌ ammonia (N) + O=C(O)c1cc2ccc(O)cc2o1	hydrolysis of the C(=O)-N bond	3.8	4.3
NC(=O)c1cc2ccc(O)cc2o1 + chlorine (ClCl) ⇌ NC(=O)c1cc2cc(Cl)c(O)cc2o1 + hydrogen chloride (Cl)	chlorination of the aromatic ring	-29.9	-29.2
NC(=O)c1cc2ccc(O)cc2o1 + nitric acid (O[N+](=O)[O-]) ⇌ NC(=O)c1cc2ccc(O)c([N+](=O)[O-])c2o1 + water (O)	nitration of the aromatic ring with nitric acid	-29.8	-27.5
CS(=O)(=O)c1cncc(C(F)(F)F)c1 + chlorine (ClCl) ⇌ CS(=O)(=O)c1cncc(C(F)(F)F)c1Cl + hydrogen chloride (Cl)	chlorination of the aromatic ring	-22.8	-21.8
CS(=O)(=O)c1cncc(C(F)(F)F)c1 + chlorine (ClCl) ⇌ CS(=O)(=O)c1cnc(Cl)c(C(F)(F)F)c1 + hydrogen chloride (Cl)	chlorination of the aromatic ring	-27.3	-26.6
CS(=O)(=O)c1cncc(C(F)(F)F)c1 + nitric acid (O[N+](=O)[O-]) ⇌ CS(=O)(=O)c1cnc([N+](=O)[O-])c(C(F)(F)F)c1 + water (O)	nitration of the aromatic ring with nitric acid	-20.2	-18.9
CS(=O)(=O)c1cncc(C(F)(F)F)c1 + nitric acid (O[N+](=O)[O-]) ⇌ CS(=O)(=O)c1cncc(C(F)(F)F)c1[N+](=O)[O-] + water (O)	nitration of the aromatic ring with nitric acid	-16.6	-14.6
C#CCOCOC(C)=O + water (O) ⇌ C#CCOCO + acetic acid (CC(=O)O)	hydrolysis of the C(=O)-O bond	0.4	-1.5
C#CCOCOC(C)=O + hydrogen ([H][H]) ⇌ C=CCOCOC(C)=O	hydrogenation of the C#C bond to C=C	-42.0	-33.8
C#CCOCOC(C)=O + methane (C) ⇌ C#CCOCOC=O + ethane (CC)	exchange of groups with methane	10.3	9.5
C#CCOCOC(C)=O + chlorine (ClCl) ⇌ C#CCOC(Cl)OC(C)=O + hydrogen chloride (Cl)	chlorination of a saturated carbon	-30.2	-29.7
FC(F)(F)c1ccon1 + nitric acid (O[N+](=O)[O-]) ⇌ O=[N+]([O-])c1cc(C(F)(F)F)no1 + water (O)	nitration of the aromatic ring with nitric acid	-18.3	-17.1
FC(F)(F)c1ccon1 + nitric acid (O[N+](=O)[O-]) ⇌ O=[N+]([O-])c1conc1C(F)(F)F + water (O)	nitration of the aromatic ring with nitric acid	-19.4	-17.7
FC(F)(F)c1ccon1 + chlorine (ClCl) ⇌ FC(F)(F)c1cc(Cl)on1 + hydrogen chloride (Cl)	chlorination of the aromatic ring	-25.0	-24.5
CC(C)c1ccc(C=O)cc1 + methane (C) ⇌ propane (CCC) + Cc1ccc(C=O)cc1	exchange of groups with methane	3.7	1.3
CC(C)c1ccc(C=O)cc1 + hydrogen cyanide (C#N) ⇌ CC(C)c1ccc(C(O)C#N)cc1	addition of hydrogen cyanide to the carbonyl group	-8.9	2.0
CC(C)c1ccc(C=O)cc1 + water (O) ⇌ CC(C)c1ccc(C(O)O)cc1	hydration of the carbonyl group	-2.9	8.4
CC(C)c1ccc(C=O)cc1 + chlorine (ClCl) ⇌ CC(C)c1ccc(C=O)cc1Cl + hydrogen chloride (Cl)	chlorination of the aromatic ring	-28.4	-27.8